## Reaction energies, calculated (gas phase, 298.15 K, machine-learned potential, ±3 kJ/mol)

reaction: type, ΔH (kJ/mol), ΔG (kJ/mol)
- COCCC(C)C(C)C + ClCl (chlorine) = COCCC(C)C(C)(C)Cl + Cl (hydrogen chloride): chlorination of a saturated carbon, -140, -136
- COCCC(C)C(C)C + ClCl (chlorine) = COCC(Cl)C(C)C(C)C + Cl (hydrogen chloride): chlorination of a saturated carbon, -125, -121
- NCc1cc(O)ccn1 + O[N+](=O)[O-] (nitric acid) = NCc1nccc(O)c1[N+](=O)[O-] + O (water): nitration of the aromatic ring with nitric acid, -120, -110
- CC(C)(C)c1ncns1 + ClCl (chlorine) = CC(C)(CCl)c1ncns1 + Cl (hydrogen chloride): chlorination of a saturated carbon, -122, -119
- CN=CCC(C)(C)C + [H][H] (hydrogen) = CNCCC(C)(C)C: hydrogenation of the C=N bond, -77, -41
- CN=CCC(C)(C)C + C (methane) = CC(C)C (isobutane) + CCC=NC: exchange of groups with methane, 20, 12